## Dissociation curves (calculated, isolated molecules, molecules kept rigid in the shapes that they have in contact, zero with the same shapes far apart, machine-learned potential, ±0.004 eV)

### OCSCBr and aniline (Nc1ccccc1), Br···C

distance (Å),interaction energy (eV)
3.35,-0.173
3.55,-0.312
3.75,-0.344
3.95,-0.326
4.15,-0.289
4.45,-0.225
4.75,-0.170
5.25,-0.105
5.75,-0.065
6.75,-0.027
7.75,-0.014
9.75,-0.004

### O=CC1=C[C@@H]1Cl and acetone (CC(C)=O), Cl···C

distance (Å),interaction energy (eV)
3.22,-0.174
3.42,-0.248
3.62,-0.266
3.82,-0.255
4.02,-0.231
4.32,-0.188
4.62,-0.148
5.12,-0.098
5.62,-0.066
6.62,-0.032
7.62,-0.018
9.62,-0.007

### CSCBr and furan (c1ccoc1), Br···C

distance (Å),interaction energy (eV)
3.44,-0.097
3.64,-0.157
3.84,-0.171
4.04,-0.163
4.24,-0.145
4.54,-0.115
4.84,-0.089
5.34,-0.057
5.84,-0.036
6.84,-0.016
7.84,-0.008
9.84,-0.003

### CP(C)[C@@H](O)S and tetrahydrofuran (C1CCOC1), S···C

distance (Å),interaction energy (eV)
3.84,-0.122
4.04,-0.228
4.24,-0.251
4.44,-0.237
4.64,-0.209
4.94,-0.162
5.24,-0.122
5.74,-0.075
6.24,-0.047
7.24,-0.021
8.24,-0.011
10.24,-0.004

### [SiH4] and isobutane (CC(C)C), Si···C

distance (Å),interaction energy (eV)
3.35,-0.027
3.55,-0.055
3.75,-0.061
3.95,-0.057
4.15,-0.049
4.45,-0.037
4.75,-0.026
5.25,-0.015
5.75,-0.009
6.75,-0.004
7.75,-0.001
9.75,0.000

### C[C@@H]1CC[C@@H]1C and uracil (O=c1cc[nH]c(=O)[nH]1), C···H

distance (Å),interaction energy (eV)
2.13,-0.089
2.33,-0.157
2.53,-0.173
2.73,-0.164
2.93,-0.145
3.23,-0.113
3.53,-0.084
4.03,-0.050
4.53,-0.030
5.53,-0.012
6.53,-0.005
8.53,-0.001